## Computed reaction energies (gas phase, 298.15 K, ±4 kJ/mol)

reaction,type,ΔH (kJ/mol),ΔG (kJ/mol)
CN(C)N1CC(C#N)CC1=O + ClCl ⇌ CN(C)N1C(=O)CC(C#N)C1Cl + Cl,chlorination of a saturated carbon,-133,-129
CN(C)N1CC(C#N)CC1=O + ClCl ⇌ CN(C)N1CC(C#N)C(Cl)C1=O + Cl,chlorination of a saturated carbon,-105,-103
CN(C)N1CC(C#N)CC1=O + O ⇌ CN(C)N1CC(C(N)=O)CC1=O,addition of water to the C≡N bond,-78,-32
CN(C)N1CC(C#N)CC1=O + C ⇌ C#N + CC1CC(=O)N(N(C)C)C1,exchange of groups with methane,29,27
O=Cc1cccc2cc(-c3ccccc3)[nH]c12 + C#N ⇌ N#CC(O)c1cccc2cc(-c3ccccc3)[nH]c12,addition of hydrogen cyanide to the carbonyl group,-24,22
O=Cc1cccc2cc(-c3ccccc3)[nH]c12 + NO ⇌ ON=Cc1cccc2cc(-c3ccccc3)[nH]c12 + O,oxime formation,-50,-44
O=Cc1cccc2cc(-c3ccccc3)[nH]c12 + O[N+](=O)[O-] ⇌ O=Cc1cc([N+](=O)[O-])cc2cc(-c3ccccc3)[nH]c12 + O,nitration of the aromatic ring with nitric acid,-130,-124
O=Cc1cccc2cc(-c3ccccc3)[nH]c12 + ClCl ⇌ O=Cc1cccc2cc(-c3ccc(Cl)cc3)[nH]c12 + Cl,chlorination of the aromatic ring,-122,-120
O=Cc1cccc2cc(-c3ccccc3)[nH]c12 + O ⇌ OC(O)c1cccc2cc(-c3ccccc3)[nH]c12,hydration of the carbonyl group,0,47
O=Cc1cccc2cc(-c3ccccc3)[nH]c12 + ClCl ⇌ O=Cc1c(Cl)ccc2cc(-c3ccccc3)[nH]c12 + Cl,chlorination of the aromatic ring,-115,-113
O=Cc1cccc2cc(-c3ccccc3)[nH]c12 + OO ⇌ O=C(O)c1cccc2cc(-c3ccccc3)[nH]c12 + O,oxidation of the C(=O)-H group with hydrogen peroxide,-362,-356
O=Cc1cccc2cc(-c3ccccc3)[nH]c12 + [H][H] ⇌ OCc1cccc2cc(-c3ccccc3)[nH]c12,hydrogenation of the C=O bond,-46,-12